## Calculated vibrations (gas phase, harmonic)

### CCO[C@H]1CN(C)C[C@@H]1C(=O)N[C@H]1[C@@H]2CC[C@H]2C[C@@H]1O, C15H26N2O3

Harmonic vibrations (cm^-1): 19, 28, 42, 64, 82, 91, 98, 106, 136, 145, 167, 209, 242, 251, 255, 263, 284, 315, 335, 365, 372, 375, 394, 422, 489, 503, 510, 535, 566, 594, 653, 661, 687, 711, 766, 782, 809, 826, 828, 867, 882, 899, 911, 912, 925, 954, 962, 985, 1006, 1023, 1032, 1038, 1060, 1070, 1078, 1090, 1095, 1115, 1141, 1150, 1158, 1163, 1166, 1188, 1190, 1191, 1198, 1206, 1218, 1227, 1247, 1252, 1255, 1258, 1270, 1272, 1287, 1298, 1306, 1310, 1312, 1316, 1340, 1349, 1364, 1370, 1375, 1396, 1409, 1412, 1437, 1444, 1446, 1458, 1488, 1493, 1493, 1499, 1502, 1505, 1509, 1511, 1520, 1533, 1572, 1711, 2953, 2959, 2962, 2987, 2991, 3004, 3014, 3017, 3021, 3041, 3051, 3059, 3064, 3067, 3080, 3087, 3091, 3124, 3126, 3128, 3132, 3136, 3137, 3138, 3486, 3692
Zero-point energy: 1071.6 kJ/mol
Entropy at 298.15 K (vibrations below 60 cm^-1 counted as 60): 604.0 J/(mol K)
Rotational constants (GHz): 0.576, 0.170, 0.153

### C#Cc1nc(/C=N/c2c[nH]cc2C(F)F)c[nH]1, C11H8F2N4

Harmonic vibrations (cm^-1): 22, 33, 43, 62, 93, 125, 149, 168, 185, 206, 278, 287, 353, 403, 432, 454, 493, 528, 554, 576, 599, 606, 619, 637, 663, 681, 690, 717, 725, 750, 800, 807, 842, 857, 930, 990, 1008, 1022, 1070, 1078, 1091, 1112, 1138, 1200, 1248, 1271, 1287, 1332, 1367, 1379, 1392, 1409, 1438, 1461, 1487, 1532, 1563, 1595, 1622, 1681, 2181, 3068, 3113, 3272, 3282, 3292, 3462, 3666, 3692
Zero-point energy: 467.5 kJ/mol
Entropy at 298.15 K (vibrations below 60 cm^-1 counted as 60): 519.0 J/(mol K)
Rotational constants (GHz): 1.181, 0.179, 0.161

### C#Cc1nc(/C=N\c2c[nH]cc2C(F)F)c[nH]1, C11H8F2N4

Harmonic vibrations (cm^-1): 19, 33, 54, 62, 87, 119, 140, 161, 200, 234, 285, 291, 395, 431, 446, 477, 520, 538, 559, 580, 607, 618, 621, 634, 661, 676, 687, 690, 725, 739, 800, 806, 845, 857, 922, 981, 1006, 1019, 1062, 1076, 1079, 1128, 1139, 1194, 1250, 1259, 1268, 1334, 1367, 1374, 1390, 1420, 1440, 1454, 1490, 1531, 1563, 1577, 1623, 1698, 2182, 3108, 3141, 3278, 3281, 3289, 3461, 3664, 3694
Zero-point energy: 468.6 kJ/mol
Entropy at 298.15 K (vibrations below 60 cm^-1 counted as 60): 514.6 J/(mol K)
Rotational constants (GHz): 0.901, 0.268, 0.249

### O=S(=O)(c1ccc2c(c1)CCCCC2)c1ccc[nH]1, C15H17NO2S

Harmonic vibrations (cm^-1): 16, 34, 47, 73, 116, 129, 159, 174, 222, 232, 274, 298, 320, 335, 346, 353, 402, 422, 451, 494, 519, 524, 552, 560, 592, 628, 645, 659, 689, 728, 747, 762, 814, 830, 835, 849, 857, 891, 894, 896, 918, 941, 955, 976, 984, 989, 1044, 1048, 1092, 1100, 1107, 1119, 1130, 1138, 1165, 1172, 1196, 1230, 1233, 1250, 1252, 1281, 1288, 1291, 1321, 1340, 1364, 1373, 1379, 1381, 1396, 1403, 1429, 1441, 1470, 1476, 1487, 1488, 1489, 1498, 1503, 1526, 1572, 1618, 1646, 3014, 3020, 3020, 3028, 3029, 3067, 3074, 3079, 3083, 3085, 3177, 3190, 3209, 3254, 3267, 3278, 3655
Zero-point energy: 780.0 kJ/mol
Entropy at 298.15 K (vibrations below 60 cm^-1 counted as 60): 536.6 J/(mol K)
Rotational constants (GHz): 0.780, 0.179, 0.178

### C=C[C@H]1CC[C@]23CCCC[C@@]2(N(C)c2ccnnc2)CC[C@H]3C1, C20H29N3

Harmonic vibrations (cm^-1): 27, 60, 62, 75, 103, 124, 166, 171, 179, 223, 228, 256, 264, 281, 303, 326, 338, 355, 376, 378, 379, 398, 403, 415, 437, 458, 469, 486, 498, 520, 543, 572, 584, 608, 659, 662, 676, 690, 747, 768, 806, 815, 827, 852, 855, 868, 887, 899, 910, 934, 941, 948, 962, 973, 983, 984, 1000, 1009, 1018, 1020, 1025, 1035, 1057, 1059, 1063, 1089, 1093, 1109, 1121, 1126, 1139, 1146, 1149, 1160, 1164, 1167, 1200, 1208, 1215, 1228, 1240, 1244, 1263, 1275, 1282, 1289, 1304, 1309, 1320, 1324, 1328, 1333, 1337, 1360, 1366, 1369, 1371, 1377, 1387, 1388, 1393, 1395, 1409, 1418, 1462, 1464, 1483, 1485, 1489, 1492, 1498, 1502, 1503, 1510, 1516, 1520, 1533, 1542, 1583, 1614, 1692, 2996, 3000, 3008, 3019, 3024, 3026, 3027, 3032, 3037, 3047, 3057, 3068, 3070, 3074, 3080, 3081, 3090, 3091, 3096, 3104, 3106, 3124, 3133, 3143, 3174, 3182, 3224, 3234, 3249
Zero-point energy: 1219.5 kJ/mol
Entropy at 298.15 K (vibrations below 60 cm^-1 counted as 60): 590.3 J/(mol K)
Rotational constants (GHz): 0.380, 0.197, 0.158